Calculated bonds broken and formed (isolated molecules, 298.15 K, bond dissociation enthalpies in kJ/mol, machine-learned potential, ±2 kJ/mol)

COCOC(=O)CC=O + [H][H] (hydrogen) → O=CCC(=O)O + COC (dimethyl ether); broken O-C in COCOC(=O)CC=O 381.7, H-H in [H][H] (hydrogen) 435.4; formed O-H in O=CCC(=O)O 464.5, C-H in COC (dimethyl ether) 402.0; ΔH 817.1 - 866.5 = -49.4 kJ/mol

COCOC(=O)CO + C (methane) → CC (ethane) + O=C(CO)OCO; broken C-O in COCOC(=O)CO 347.8, C-H in C (methane) 438.0; formed C-C in CC (ethane) 376.5, O-H in O=C(CO)OCO 449.5; ΔH 785.8 - 826.0 = -40.2 kJ/mol

COCOC(=O)CS + C (methane) → CCS + COCOC=O; broken C-C in COCOC(=O)CS 349.8, C-H in C (methane) 438.0; formed C-C in CCS 350.0, C-H in COCOC=O 407.4; ΔH 787.8 - 757.4 = 30.4 kJ/mol